Conformers (calculated, isolated molecules, atoms numbered as in the SMILES, hydrogens last, ±0.4 kJ/mol)

COC[C@@](N)(O)[N+](=O)[O-]

conformer	shape	ΔE (kJ/mol)
1	C1-O2-C3-C4 179°; O2-C3-C4-N5 177°; C3-C4-N5-H15 169°; C3-C4-O6-H17 63°; C3-C4-N7-O8 72°	0.0
2	C1-O2-C3-C4 -179°; O2-C3-C4-N5 57°; C3-C4-N5-H15 -175°; C3-C4-O6-H17 72°; C3-C4-N7-O8 107°; hydrogen bond O6-H···O9 2.13 Å	0.5
3	C1-O2-C3-C4 173°; O2-C3-C4-N5 56°; C3-C4-N5-H15 -154°; C3-C4-O6-H17 -117°; C3-C4-N7-O8 145°	4.8
4	C1-O2-C3-C4 98°; O2-C3-C4-N5 172°; C3-C4-N5-H15 172°; C3-C4-O6-H17 102°; C3-C4-N7-O8 67°; hydrogen bond O6-H···O9 1.89 Å	5.5

CN(CCCO)c1cc(Br)cc(NOCN)c1C(=O)CO

conformer	shape	ΔE (kJ/mol)
1	C1-N2-C3-C4 61°; N2-C3-C4-C5 60°; C3-C4-C5-O6 61°; C4-C5-O6-H31 -139°; C1-N2-C7-C8 23°; hydrogen bond O6-H···O21 1.94 Å; hydrogen bond N13-H···O19 2.09 Å; hydrogen bond O21-H···O19 2.05 Å	0.0
2	C1-N2-C3-C4 157°; N2-C3-C4-C5 -52°; C3-C4-C5-O6 -52°; C4-C5-O6-H31 -179°; C1-N2-C7-C8 118°; hydrogen bond N13-H···O19 2.05 Å; hydrogen bond O21-H···O19 1.99 Å	12.7
3	C1-N2-C3-C4 -66°; N2-C3-C4-C5 -176°; C3-C4-C5-O6 -177°; C4-C5-O6-H31 -64°; C1-N2-C7-C8 20°; hydrogen bond N13-H···O19 1.84 Å; hydrogen bond O21-H···O19 1.95 Å	22.6
4	C1-N2-C3-C4 -163°; N2-C3-C4-C5 56°; C3-C4-C5-O6 -87°; C4-C5-O6-H31 -175°; C1-N2-C7-C8 -113°; hydrogen bond N13-H···O19 2.07 Å; hydrogen bond O21-H···O19 2.02 Å	23.1
5	C1-N2-C3-C4 -68°; N2-C3-C4-C5 -179°; C3-C4-C5-O6 58°; C4-C5-O6-H31 58°; C1-N2-C7-C8 30°; hydrogen bond O21-H···O14 2.13 Å	35.3

CC(=O)[C@@]1(C#N)c2cnc3ncccc3c2C[C@@H](O)[C@@H]1CCO

conformer	shape	ΔE (kJ/mol)
1	C1-C2-C4-C5 -176°; C17-C18-O19-H34 -163°; C18-C20-C21-C22 -55°; C20-C21-C22-O23 67°; C21-C22-O23-H40 -166°; hydrogen bond O19-H···O23 1.93 Å	0.0
2	C1-C2-C4-C5 -165°; C17-C18-O19-H34 -163°; C18-C20-C21-C22 -59°; C20-C21-C22-O23 64°; C21-C22-O23-H40 -163°; hydrogen bond O19-H···O23 1.97 Å	0.4
3	C1-C2-C4-C5 -160°; C17-C18-O19-H34 -166°; C18-C20-C21-C22 -42°; C20-C21-C22-O23 80°; C21-C22-O23-H40 -174°; hydrogen bond O19-H···O23 1.83 Å	0.9
4	C1-C2-C4-C5 6°; C17-C18-O19-H34 -163°; C18-C20-C21-C22 -57°; C20-C21-C22-O23 66°; C21-C22-O23-H40 -168°; hydrogen bond O19-H···O23 1.94 Å	1.9
5	C1-C2-C4-C5 -172°; C17-C18-O19-H34 -166°; C18-C20-C21-C22 -176°; C20-C21-C22-O23 -51°; C21-C22-O23-H40 173°	7.0